Conformers of CC#CN1C[C@H]1OC(C)=O, calculated (isolated molecules, atoms numbered as in the SMILES, hydrogens last, machine-learned potential, ±0.1 kcal/mol)

| conformer | shape | relative energy (kcal/mol) |
| --- | --- | --- |
| 1 | C5-C6-O7-C8 157°; C6-O7-C8-C9 -177° | 0.00 |
| 2 | C5-C6-O7-C8 -96°; C6-O7-C8-C9 180° | 1.03 |
| 3 | C5-C6-O7-C8 155°; C6-O7-C8-C9 -174° | 1.25 |
| 4 | C5-C6-O7-C8 -95°; C6-O7-C8-C9 -179° | 2.82 |
| 5 | C5-C6-O7-C8 145°; C6-O7-C8-C9 -2° | 4.30 |